A relaxed molecule, calculated positions (Å). Atoms in no particular order

H1: at (-1.324, -0.708, 3.865)
H2: at (0.241, 0.074, 3.836)
H3: at (1.908, 2.461, -2.613)
H4: at (0.246, -2.131, -0.474)
O5: at (0.965, 0.533, -3.940)
C6: at (-0.608, -0.142, -0.840)
O7: at (-1.014, 0.838, -0.001)
H8: at (-1.563, 0.797, -2.468)
N9: at (-0.819, 0.430, 1.306)
H10: at (0.083, -1.548, 4.574)
C11: at (1.129, 1.968, -2.041)
C12: at (-0.306, -0.775, 1.223)
O13: at (0.532, -2.640, 2.342)
H14: at (1.548, 1.557, -1.122)
C15: at (-0.701, 0.150, -2.292)
C16: at (0.038, -1.540, 2.455)
C17: at (-0.255, -0.895, 3.777)
H18: at (0.359, 2.681, -1.746)
C19: at (-0.147, -1.196, -0.122)
H20: at (-0.843, -0.769, -2.856)
C21: at (0.529, 0.859, -2.862)

Bonds of each atom but hydrogen, with their lengths:
O5: C21 1.208
C6: O7 1.352, C15 1.484, C19 1.356
O7: C6 1.352, N9 1.383
N9: O7 1.383, C12 1.312
C11: H3 1.085, H14 1.090, H18 1.090, C21 1.505
C12: N9 1.312, C16 1.490, C19 1.418
O13: C16 1.211
C15: C6 1.484, H8 1.092, H20 1.088, C21 1.530
C16: C12 1.490, O13 1.211, C17 1.500
C17: H1 1.089, H2 1.090, H10 1.084, C16 1.500
C19: H4 1.074, C6 1.356, C12 1.418
C21: O5 1.208, C11 1.505, C15 1.530

Double bonds: O5=C21, O13=C16
Aromatic bonds: C6:O7, C6:C19, O7:N9, N9:C12, C12:C19

SMILES: CC(=O)Cc1cc(C(C)=O)no1

Atoms in the order of the SMILES: C11, C21, O5, C15, C6, C19, C12, C16, C17, O13, N9, O7